# Enthalpies of isomers of C10H17NOS (computed, isolated molecules, 298.15 K, ±1 kJ/mol)

isomer,enthalpy above the lowest of these (kJ/mol)
CCC(C)(C)[C@H]1C[C@]2(NC=O)S[C@H]12,0.0
CCC(C)(C)[C@H]1C[C@@]2(NC=O)S[C@@H]12,4.8